Heats of reaction, calculated (gas phase, 298.15 K, machine-learned potential, ±4 kJ/mol):

{"reaction": "CC(CCO)C1(Oc2cocn2)CCCO1 + C (methane) → CC1(Oc2cocn2)CCCO1 + CCCCO (1-butanol)", "reaction_enthalpy_kj_per_mol": 21.0}